## Computed proton affinities of C=COCC=CB(O)O (gas phase, 298.15 K, from a machine-learned potential, ±0.5 kcal/mol)

ion formed: atom | proton affinity (kcal/mol)
C=C[OH+]CC=CB(O)O: O | 188.5
C=COCC=CB(O)[OH2+]: O | 182.0